A distorted molecule: calculated positions (Å) and forces (kcal/mol/Å, ±0.2); atoms in the order of the SMILES, hydrogens last

CC(=O)OC(=O)/C=C/[C@H](O)CN:

Energy above the relaxed shape: 30.7 kcal/mol

Positions:
C1 -3.944 0.624 -1.764
C2 -3.535 1.595 -0.725
O3 -4.295 2.472 -0.403
O4 -2.317 1.593 -0.114
C5 -1.687 0.358 0.130
O6 -2.318 -0.671 0.099
C7 -0.306 0.558 0.508
C8 0.354 -0.435 0.857
C9 1.884 -0.446 1.095
O10 2.270 0.886 1.152
C11 2.703 -1.143 0.091
N12 4.193 -0.908 0.579
H13 -3.041 0.298 -2.260
H14 -4.624 1.076 -2.457
H15 -4.436 -0.253 -1.249
H16 -0.021 1.568 0.492
H17 -0.011 -1.467 0.715
H18 2.015 -0.860 2.138
H19 3.261 0.935 1.133
H20 2.575 -0.618 -0.846
H21 2.428 -2.195 0.068
H22 4.673 -1.129 -0.305
H23 4.340 -1.630 1.142

Forces:
C1 15.4 -38.5 14.8
C2 -46.9 32.1 13.5
O3 7.9 2.5 1.7
O4 27.1 -26.9 -3.6
C5 -52.4 -0.5 -1.8
O6 14.8 10.9 -2.3
C7 -87.7 96.9 -31.6
C8 132.4 -150.0 9.3
C9 -45.8 26.7 58.3
O10 32.2 32.5 -1.3
C11 39.3 0.7 21.7
N12 -66.8 61.6 -117.5
H13 -1.7 -12.0 -8.6
H14 -6.3 8.1 -2.7
H15 14.7 20.6 -15.8
H16 20.1 22.6 2.7
H17 -8.7 15.9 10.1
H18 1.7 -5.5 -21.7
H19 -30.3 -9.5 0.8
H20 1.5 -5.7 -7.9
H21 5.2 -2.6 -9.6
H22 8.2 6.1 19.0
H23 26.4 -86.2 72.6

Bond to hydrogen, length, relaxed length, force on H away from its neighbour:
C1–H13 1.081 1.085 6.1
C1–H14 1.071 1.085 9.2
C1–H15 1.130 1.086 -29.6
C7–H16 1.050 1.078 27.2
C8–H17 1.104 1.085 -13.3
C9–H18 1.130 1.101 -17.8
O10–H19 0.992 0.966 -30.7
C11–H20 1.082 1.090 3.9
C11–H21 1.088 1.093 1.4
N12–H22 1.030 1.009 -13.8
N12–H23 0.927 1.012 115.4